Bond dissociation enthalpy by substituent (calculated, gas phase, 298.15 K, machine-learned potential, ±0.02 eV):

| substituent | molecule | product | bond dissociation enthalpy (eV) |
| --- | --- | --- | --- |
| H | COCc1ccccc1 | COCc1[c]cccc1 + [H] | 4.884 |
| carbamoyl | COCc1cccc(C(N)=O)c1 | COCc1[c]ccc(C(N)=O)c1 + [H] | 4.888 |
| methyl | COCc1cccc(C)c1 | COCc1[c]ccc(C)c1 + [H] | 4.898 |
| vinyl | C=Cc1cccc(COC)c1 | C=Cc1cc[c]c(COC)c1 + [H] | 4.899 |
| 2-hydroxyethyl | COCc1cccc(CCO)c1 | COCc1[c]ccc(CCO)c1 + [H] | 4.900 |
| trifluoromethoxy | COCc1cccc(OC(F)(F)F)c1 | COCc1[c]ccc(OC(F)(F)F)c1 + [H] | 4.934 |